## Calculated reaction enthalpies from bond strengths (isolated molecules, 298.15 K, bond dissociation enthalpies in kcal/mol, ±0.6 kcal/mol)

CS(=O)(=O)C(=O)C(=O)c1ccc(F)cc1 + chloromethane (CCl) → fluoromethane (CF) + CS(=O)(=O)C(=O)C(=O)c1ccc(Cl)cc1; broken F-C in CS(=O)(=O)C(=O)C(=O)c1ccc(F)cc1 126.8, C-Cl in chloromethane (CCl) 83.6; formed F-C in fluoromethane (CF) 110.3, C-Cl in CS(=O)(=O)C(=O)C(=O)c1ccc(Cl)cc1 96.7; ΔH 210.4 - 207.0 = 3.4 kcal/mol